## Conformers, computed (gas phase, atoms numbered as in the SMILES, hydrogens last, machine-learned potential, ±0.1 kcal/mol)

### C1C[C@@H]2CC[C@@H]3NCOC[C@H]3O[C@@H]2CCN1

conformer: shape, ΔE (kcal/mol)
1: differs in other angles, 0.00
2: C5 on C6 equatorial; O12 on C11 equatorial, 0.52
3: differs in other angles, 2.50
4: differs in other angles, 3.79
5: differs in other angles, 4.44

### C1C[C@@H]2CC[C@H]3NCOC[C@@H]3O[C@@H]2CCN1

1: C5 on C6 equatorial; O12 on C11 equatorial, 0.00
2: C5 on C6 equatorial; O12 on C11 equatorial, 2.27
3: C5 on C6 equatorial; O12 on C11 equatorial, 3.43
4: C5 on C6 equatorial; O12 on C11 equatorial, 4.18
5: C5 on C6 equatorial; O12 on C11 equatorial, 4.35

### C1C[C@@H]2CC[C@H]3NCOC[C@@H]3O[C@H]2CCN1

1: C5 on C6 equatorial; O12 on C11 equatorial, 0.00
2: C5 on C6 equatorial; O12 on C11 equatorial, 2.75
3: C5 on C6 equatorial; O12 on C11 equatorial, 7.67